## Conformers (calculated, gas phase, atoms numbered as in the SMILES, hydrogens last, from a machine-learned potential, ±0.1 kcal/mol)

### CC#CCOC(=O)/C=C/B(O)O

conformer  shape                                                                                       energy above the lowest (kcal/mol)
1          C3-C4-O5-C6 180°; C4-O5-C6-O7 0°; O5-C6-C8-C9 -180°; C8-C9-B10-O11 0°; C9-B10-O11-H20 180°  0.00
2          C3-C4-O5-C6 82°; C4-O5-C6-O7 2°; O5-C6-C8-C9 -178°; C8-C9-B10-O11 -1°; C9-B10-O11-H20 180°  0.17
3          C3-C4-O5-C6 180°; C4-O5-C6-O7 0°; O5-C6-C8-C9 179°; C8-C9-B10-O11 2°; C9-B10-O11-H20 0°     0.68

### CC#CCOC(=O)/C=C\B(O)O

conformer  shape                                                                                                                            energy above the lowest (kcal/mol)
1          C3-C4-O5-C6 -180°; C4-O5-C6-O7 0°; O5-C6-C8-C9 179°; C8-C9-B10-O11 -180°; C9-B10-O11-H20 -180°; hydrogen bond O12-H···O7 1.73 Å  0.00
2          C3-C4-O5-C6 -79°; C4-O5-C6-O7 -2°; O5-C6-C8-C9 179°; C8-C9-B10-O11 1°; C9-B10-O11-H20 0°; hydrogen bond O11-H···O7 1.73 Å        0.04
3          C3-C4-O5-C6 81°; C4-O5-C6-O7 2°; O5-C6-C8-C9 179°; C8-C9-B10-O11 97°; C9-B10-O11-H20 -10°                                        7.03
4          C3-C4-O5-C6 -180°; C4-O5-C6-O7 0°; O5-C6-C8-C9 -180°; C8-C9-B10-O11 94°; C9-B10-O11-H20 180°                                     7.76
5          C3-C4-O5-C6 179°; C4-O5-C6-O7 1°; O5-C6-C8-C9 2°; C8-C9-B10-O11 92°; C9-B10-O11-H20 -179°                                        8.78

### CC#CCOC(=O)/C=C/C

conformer  shape                                                 energy above the lowest (kcal/mol)
1          C3-C4-O5-C6 180°; C4-O5-C6-O7 0°; O5-C6-C8-C9 -180°   0.00
2          C3-C4-O5-C6 -180°; C4-O5-C6-O7 0°; O5-C6-C8-C9 -180°  0.01
3          C3-C4-O5-C6 82°; C4-O5-C6-O7 2°; O5-C6-C8-C9 -180°    0.22
4          C3-C4-O5-C6 82°; C4-O5-C6-O7 2°; O5-C6-C8-C9 -179°    0.22
5          C3-C4-O5-C6 179°; C4-O5-C6-O7 0°; O5-C6-C8-C9 1°      0.45

### CC#CCOC(=O)/C=C\C

conformer  shape                                                 energy above the lowest (kcal/mol)
1          C3-C4-O5-C6 -179°; C4-O5-C6-O7 0°; O5-C6-C8-C9 -178°  0.00
2          C3-C4-O5-C6 179°; C4-O5-C6-O7 0°; O5-C6-C8-C9 177°    0.00
3          C3-C4-O5-C6 81°; C4-O5-C6-O7 2°; O5-C6-C8-C9 180°     0.17
4          C3-C4-O5-C6 81°; C4-O5-C6-O7 2°; O5-C6-C8-C9 -180°    0.17

### CC#CCOC(=O)/C=C\C(=O)OC

conformer  shape                                                                                          energy above the lowest (kcal/mol)
1          C3-C4-O5-C6 -179°; C4-O5-C6-O7 9°; O5-C6-C8-C9 78°; C8-C9-C10-O11 8°; C9-C10-O12-C13 180°      0.00
2          C3-C4-O5-C6 -179°; C4-O5-C6-O7 8°; O5-C6-C8-C9 78°; C8-C9-C10-O11 8°; C9-C10-O12-C13 -180°     0.00
3          C3-C4-O5-C6 180°; C4-O5-C6-O7 1°; O5-C6-C8-C9 173°; C8-C9-C10-O11 106°; C9-C10-O12-C13 176°    0.03
4          C3-C4-O5-C6 -177°; C4-O5-C6-O7 -4°; O5-C6-C8-C9 -21°; C8-C9-C10-O11 114°; C9-C10-O12-C13 177°  0.16
5          C3-C4-O5-C6 83°; C4-O5-C6-O7 6°; O5-C6-C8-C9 36°; C8-C9-C10-O11 -125°; C9-C10-O12-C13 -177°    0.30

### CC#CCOC(=O)/C=C/C(F)(F)F

conformer  shape                                                                    energy above the lowest (kcal/mol)
1          C3-C4-O5-C6 179°; C4-O5-C6-O7 0°; O5-C6-C8-C9 180°; C8-C9-C10-F11 121°   0.00
2          C3-C4-O5-C6 80°; C4-O5-C6-O7 2°; O5-C6-C8-C9 -180°; C8-C9-C10-F11 -120°  0.07
3          C3-C4-O5-C6 80°; C4-O5-C6-O7 2°; O5-C6-C8-C9 -180°; C8-C9-C10-F11 121°   0.08
4          C3-C4-O5-C6 180°; C4-O5-C6-O7 0°; O5-C6-C8-C9 0°; C8-C9-C10-F11 -121°    0.43
5          C3-C4-O5-C6 81°; C4-O5-C6-O7 4°; O5-C6-C8-C9 7°; C8-C9-C10-F11 2°        0.62